Enthalpies of isomers (computed, gas phase, 298.15 K, ±0.3 kcal/mol)

**C3H10BrNSi**

{"isomer": "NC[C@@H]([SiH3])CBr", "delta_h_relative_to_the_lowest_isomer_listed_kcal_per_mol": 20.3}
{"isomer": "CN(C)C[SiH2]Br", "delta_h_relative_to_the_lowest_isomer_listed_kcal_per_mol": 0.0}
{"isomer": "NCC[C@@H]([SiH3])Br", "delta_h_relative_to_the_lowest_isomer_listed_kcal_per_mol": 19.5}

**C16H28N4O3**

{"isomer": "CC(C)(C)[C@@H]1C[C@@H](NO)[C@H]2C[C@@H](C[C@H](O)c3nnc[nH]3)C[C@H]2O1", "delta_h_relative_to_the_lowest_isomer_listed_kcal_per_mol": 3.5}
{"isomer": "CC(C)(C)[C@@H]1C[C@@H](NO)[C@@H]2C[C@H](C[C@H](O)c3nnc[nH]3)C[C@H]2O1", "delta_h_relative_to_the_lowest_isomer_listed_kcal_per_mol": 7.0}
{"isomer": "CC(C)(C)[C@@H]1C[C@@H](NO)[C@@H]2C[C@H](C[C@H](O)c3nnc[nH]3)C[C@@H]2O1", "delta_h_relative_to_the_lowest_isomer_listed_kcal_per_mol": 0.0}
{"isomer": "CC(C)(C)[C@@H]1C[C@@H](NO)[C@H]2C[C@@H](C[C@@H](O)c3nnc[nH]3)C[C@@H]2O1", "delta_h_relative_to_the_lowest_isomer_listed_kcal_per_mol": 3.9}

**C18H19NO3**

{"isomer": "Cc1cnoc1OC(=O)[C@@H]1CCC[C@@H]2c3ccccc3C[C@H]21", "delta_h_relative_to_the_lowest_isomer_listed_kcal_per_mol": 0.8}
{"isomer": "Cc1cnoc1OC(=O)[C@@H]1CCC[C@@H]2c3ccccc3C[C@@H]21", "delta_h_relative_to_the_lowest_isomer_listed_kcal_per_mol": 0.1}
{"isomer": "Cc1cnoc1OC(=O)[C@@H]1CCC[C@H]2c3ccccc3C[C@@H]12", "delta_h_relative_to_the_lowest_isomer_listed_kcal_per_mol": 0.0}
{"isomer": "Cc1cnoc1OC(=O)[C@@H]1CCC[C@H]2c3ccccc3C[C@H]12", "delta_h_relative_to_the_lowest_isomer_listed_kcal_per_mol": 2.0}

**C12H15NOS**

{"isomer": "C=C[C@@H](S)OC/C=C\\c1ccc(N)cc1", "delta_h_relative_to_the_lowest_isomer_listed_kcal_per_mol": 2.3}
{"isomer": "C=C[C@@H](S)OC/C=C/c1ccc(N)cc1", "delta_h_relative_to_the_lowest_isomer_listed_kcal_per_mol": 0.0}

**C15H22N2O3**

{"isomer": "COC(=O)c1cc2c([nH]1)CCN[C@@H]([C@@H](O)C1CCC1)C2", "delta_h_relative_to_the_lowest_isomer_listed_kcal_per_mol": 0.6}
{"isomer": "COC(=O)c1cc2c([nH]1)CCN[C@@H]([C@H](O)C1CCC1)C2", "delta_h_relative_to_the_lowest_isomer_listed_kcal_per_mol": 0.0}

**C9H16O**

{"isomer": "CCC/C=C/C(=O)CCC", "delta_h_relative_to_the_lowest_isomer_listed_kcal_per_mol": 0.0}
{"isomer": "CCC/C=C\\C(=O)CCC", "delta_h_relative_to_the_lowest_isomer_listed_kcal_per_mol": 1.7}

**C16H17NS**

{"isomer": "Nc1ccc([C@@H]2CCC=C[C@H]2c2cccs2)cc1", "delta_h_relative_to_the_lowest_isomer_listed_kcal_per_mol": 0.0}
{"isomer": "Nc1ccc([C@@H]2CCC=C[C@@H]2c2cccs2)cc1", "delta_h_relative_to_the_lowest_isomer_listed_kcal_per_mol": 0.6}

**C15H25FN4O2S**

{"isomer": "NC(=O)[C@@]1(NC(=O)N[C@@]23CCCC[C@H]2CCSC3)C[C@H](F)CN1", "delta_h_relative_to_the_lowest_isomer_listed_kcal_per_mol": 2.7}
{"isomer": "NC(=O)[C@@]1(NC(=O)N[C@@]23CCCC[C@@H]2CCSC3)C[C@@H](F)CN1", "delta_h_relative_to_the_lowest_isomer_listed_kcal_per_mol": 1.1}
{"isomer": "NC(=O)[C@@]1(NC(=O)N[C@@]23CCCC[C@H]2CCSC3)C[C@@H](F)CN1", "delta_h_relative_to_the_lowest_isomer_listed_kcal_per_mol": 0.0}
{"isomer": "NC(=O)[C@@]1(NC(=O)N[C@@]23CCCC[C@@H]2CCSC3)C[C@H](F)CN1", "delta_h_relative_to_the_lowest_isomer_listed_kcal_per_mol": 1.6}